## Calculated bond strengths (isolated molecules, 298.15 K, some bonds left out, from a machine-learned potential, ±0.5 kcal/mol)

### N#CN1CCOC(O)C1

bond: radicals formed | bond dissociation enthalpy (kcal/mol)
C-N: [C]#N + OC1C[N]CCO1 | 109.5
C-O: N#CN1C[CH]OCC1 + [OH] (hydroxyl radical) | 99.5
C-H: N#CN1[CH]COC(O)C1 + [H] (hydrogen atom) | 95.9
C-H: N#CN1C[CH]OC(O)C1 + [H] (hydrogen atom) | 97.4
C-H: N#CN1CCO[C](O)C1 + [H] (hydrogen atom) | 95.0
O-H: N#CN1CCOC([O])C1 + [H] (hydrogen atom) | 105.8
C-H: N#CN1[CH]C(O)OCC1 + [H] (hydrogen atom) | 95.5

### NC(=O)C1CNCCO1

C-N: [NH2] (amino radical) + O=[C]C1CNCCO1 | 102.3
C-C: N[C]=O + [CH]1CNCCO1 | 87.5
N-H: [NH]C(=O)C1CNCCO1 + [H] (hydrogen atom) | 116.3
C-H: NC(=O)C1[CH]NCCO1 + [H] (hydrogen atom) | 93.1
N-H: NC(=O)C1C[N]CCO1 + [H] (hydrogen atom) | 95.7
C-H: NC(=O)C1CN[CH]CO1 + [H] (hydrogen atom) | 92.8
C-H: NC(=O)C1CNC[CH]O1 + [H] (hydrogen atom) | 97.8

### NC(=O)N1CCOCC1

C-N: [NH2] (amino radical) + O=[C]N1CCOCC1 | 94.8
C-N: N[C]=O + C1COCC[N]1 | 88.5
N-H: [NH]C(=O)N1CCOCC1 + [H] (hydrogen atom) | 106.6
C-H: NC(=O)N1[CH]COCC1 + [H] (hydrogen atom) | 92.6
C-H: NC(=O)N1C[CH]OCC1 + [H] (hydrogen atom) | 96.9

### NC1CN(F)CCO1

C-N: [NH2] (amino radical) + FN1C[CH]OCC1 | 90.8
F-N: NC1C[N]CCO1 + [F] (fluorine atom) | 71.1
N-H: [NH]C1CN(F)CCO1 + [H] (hydrogen atom) | 103.3
C-H: N[C]1CN(F)CCO1 + [H] (hydrogen atom) | 95.3
C-H: NC1[CH]N(F)CCO1 + [H] (hydrogen atom) | 97.0
C-H: NC1CN(F)[CH]CO1 + [H] (hydrogen atom) | 97.3
C-H: NC1CN(F)C[CH]O1 + [H] (hydrogen atom) | 97.1

### NC1CN(N)CCO1

C-N: [NH2] (amino radical) + NN1C[CH]OCC1 | 90.8
N-N: NC1C[N]CCO1 + [NH2] (amino radical) | 64.0
N-H: [NH]C1CN(N)CCO1 + [H] (hydrogen atom) | 105.5
C-H: N[C]1CN(N)CCO1 + [H] (hydrogen atom) | 96.7
C-H: NC1[CH]N(N)CCO1 + [H] (hydrogen atom) | 93.9
N-H: [NH]N1CCOC(N)C1 + [H] (hydrogen atom) | 81.8
C-H: NC1CN(N)[CH]CO1 + [H] (hydrogen atom) | 97.9
C-H: NC1CN(N)C[CH]O1 + [H] (hydrogen atom) | 97.1

### NCC1CN(F)CCO1

C-N: [NH2] (amino radical) + [CH2]C1CN(F)CCO1 | 87.1
C-C: [CH2]N + FN1C[CH]OCC1 | 82.4
F-N: NCC1C[N]CCO1 + [F] (fluorine atom) | 71.0
N-H: [NH]CC1CN(F)CCO1 + [H] (hydrogen atom) | 100.8
C-H: N[CH]C1CN(F)CCO1 + [H] (hydrogen atom) | 91.9
C-H: NC[C]1CN(F)CCO1 + [H] (hydrogen atom) | 96.5
C-H: NCC1CN(F)C[CH]O1 + [H] (hydrogen atom) | 98.2

### NCC1CN(N)CCO1

C-N: [NH2] (amino radical) + [CH2]C1CN(N)CCO1 | 87.1
C-C: [CH2]N + NN1C[CH]OCC1 | 82.3
N-N: NCC1C[N]CCO1 + [NH2] (amino radical) | 63.7
N-H: [NH]CC1CN(N)CCO1 + [H] (hydrogen atom) | 100.1
C-H: N[CH]C1CN(N)CCO1 + [H] (hydrogen atom) | 92.5
C-H: NC[C]1CN(N)CCO1 + [H] (hydrogen atom) | 96.3
C-H: NCC1[CH]N(N)CCO1 + [H] (hydrogen atom) | 93.7
N-H: [NH]N1CCOC(CN)C1 + [H] (hydrogen atom) | 82.1
C-H: NCC1CN(N)[CH]CO1 + [H] (hydrogen atom) | 93.9
C-H: NCC1CN(N)C[CH]O1 + [H] (hydrogen atom) | 98.4

### NCC1CN(S)CCO1

C-N: [NH2] (amino radical) + [CH2]C1CN(S)CCO1 | 87.1
C-C: [CH2]N + SN1C[CH]OCC1 | 82.6
N-S: NCC1C[N]CCO1 + [SH] (sulfanyl radical) | 62.4
N-H: [NH]CC1CN(S)CCO1 + [H] (hydrogen atom) | 100.3
C-H: N[CH]C1CN(S)CCO1 + [H] (hydrogen atom) | 93.3
C-H: NC[C]1CN(S)CCO1 + [H] (hydrogen atom) | 96.6
C-H: NCC1[CH]N(S)CCO1 + [H] (hydrogen atom) | 94.6
S-H: NCC1CN([S])CCO1 + [H] (hydrogen atom) | 70.8
C-H: NCC1CN(S)[CH]CO1 + [H] (hydrogen atom) | 94.8
C-H: NCC1CN(S)C[CH]O1 + [H] (hydrogen atom) | 97.4